# Computed proton affinities (gas phase, 298.15 K, from a machine-learned potential, ±0.02 eV)

## CC(=O)Cc1ccc(F)cc1

| ion formed | atom | proton affinity (eV) |
| --- | --- | --- |
| CC(=[OH+])Cc1ccc(F)cc1 | O | 8.744 |

## CC(=O)Nc1ccc(C(=O)OO)cc1

| ion formed | atom | proton affinity (eV) |
| --- | --- | --- |
| CC(=[OH+])Nc1ccc(C(=O)OO)cc1 | O | 8.915 |
| CC(=O)Nc1ccc(C(=[OH+])OO)cc1 | O | 8.575 |